Proton affinities of CCc1ccc2ccc(OC)nc2c1, computed (gas phase, 298.15 K, from a machine-learned potential, ±0.6 kcal/mol)

ion formed,atom,proton affinity (kcal/mol)
CCc1ccc2ccc(OC)[nH+]c2c1,N,229.9
CCc1ccc2ccc([OH+]C)nc2c1,O,190.1